**Electron affinities of radicals, computed (isolated molecules, 298.15 K, from a machine-learned potential, ±0.6 kcal/mol)**

| radical | anion | electron affinity (kcal/mol) |
| --- | --- | --- |
| OCC[N]c1cccc(C(F)(F)F)c1 | OCC[N-]c1cccc(C(F)(F)F)c1 | 55.3 |
| [O]CCNc1cccc(C(F)(F)F)c1 | [O-]CCNc1cccc(C(F)(F)F)c1 | 62.3 |